Enthalpies of isomers of C7H9ClF2, computed (gas phase, 298.15 K, machine-learned potential, ±0.009 eV):

isomer,ΔH relative to the lowest isomer listed (eV)
FC(F)/C=C\[C@@H]1C[C@@H]1CCl,0.094
FC(F)/C=C\[C@@H]1C[C@H]1CCl,0.047
FC(F)/C=C/[C@@H]1C[C@@H]1CCl,0.045
FC(F)/C=C/[C@@H]1C[C@H]1CCl,0.000